Tautomers (computed, isolated molecules, 298.15 K, from a machine-learned potential, ±0.5 kcal/mol)

tautomer A: tautomer B, ΔH (A to B) (kcal/mol), ΔG (A to B) (kcal/mol)
- COC(O)=CCc1ccccc1: COC(=O)CCc1ccccc1, -25.7, -25.5
- CC(C)(C)COC(=O)OC=CO: CC(C)(C)COC(=O)OCC=O, -6.4, -5.8
- Cc1ccc(C=CCC=N)cc1: Cc1ccc(C=CC=CN)cc1, -4.2, -4.0
- OCC1=NC(=Cc2ccccc2)C=CN1: OCc1nccc(Cc2ccccc2)n1, -15.6, -15.3
- OCC1=NC=CC(=Cc2ccccc2)N1: OCc1nccc(Cc2ccccc2)n1, -15.9, -15.9
- CC#CC(C=CO)CS(C)(=O)=O: CC#CC(CC=O)CS(C)(=O)=O, -9.4, -8.9
- CSC1=CNC(=Cc2ccccc2)C=N1: CSc1cnc(Cc2ccccc2)cn1, -18.5, -18.4
- CC(O)=NN1CC(=C(O)O)C=C1O: CC(=O)NN1CC(C(=O)O)CC1=O, -51.1, -51.3
- C=C(O)NN1CC(C(=O)O)CC1=O: CC(=O)NN1CC(C(=O)O)CC1=O, -23.4, -24.4
- C=C(O)NN1CC(C(=O)O)C=C1O: CC(=O)NN1CC(C(=O)O)CC1=O, -44.4, -45.6
- CC(O)=NN1CC(C(=O)O)CC1=O: CC(=O)NN1CC(C(=O)O)CC1=O, -3.3, -4.4
- CCCN=C(O)NCC(C)(C)C: CCCNC(=O)NCC(C)(C)C, -15.9, -16.5
- CCCNC(O)=NCC(C)(C)C: CCCNC(=O)NCC(C)(C)C, -16.9, -16.8
- NCCN=C(O)C(N)Cl: NCCNC(=O)C(N)Cl, -11.0, -11.9
- N=C(Cl)C(O)NCCN: NCCNC(=O)C(N)Cl, -22.1, -23.5
- NCCNC(O)=C(N)Cl: NCCNC(=O)C(N)Cl, -28.8, -29.0
- COc1csc(=O)[nH]1: COc1csc(O)n1, 7.0, 7.4
- CC(OS(C)(=O)=O)=C(O)O: CC(OS(C)(=O)=O)C(=O)O, -21.8, -21.8
- C=C(O)OCC(O)=NC=[N+]([O-])O: CC(=O)OCC(=O)NC[N+](=O)[O-], -44.4, -46.1
- C=C(O)OC=C(O)NC[N+](=O)[O-]: CC(=O)OCC(=O)NC[N+](=O)[O-], -48.8, -49.2
- CC(=O)OCC(O)=NC=[N+]([O-])O: CC(=O)OCC(=O)NC[N+](=O)[O-], -18.3, -18.9
- C=C(O)OCC(=O)NC=[N+]([O-])O: CC(=O)OCC(=O)NC[N+](=O)[O-], -38.8, -39.2